Calculated proton affinities of N#Cc1ccc(C#N)nn1 (gas phase, 298.15 K, from a machine-learned potential, ±0.5 kcal/mol)

ion formed,atom,proton affinity (kcal/mol)
N#Cc1ccc(C#N)[nH+]n1,N,192.9
N#Cc1ccc(C#[NH+])nn1,N,177.0